**Computed bond dissociation enthalpy by substituent (isolated molecules, 298.15 K, machine-learned potential, ±0.02 eV)**

| substituent | molecule | product | bond dissociation enthalpy (eV) |
| --- | --- | --- | --- |
| acetamido | CSCNCNC(C)=O | CS[CH]NCNC(C)=O + [H] | 3.858 |
| chloro | CSCNCCl | CS[CH]NCCl + [H] | 3.952 |
| methoxy | COCNCSC | COCN[CH]SC + [H] | 3.892 |
| dimethylamino | CSCNCN(C)C | CS[CH]NCN(C)C + [H] | 3.884 |
| methylthio | CSCNCSC | CS[CH]NCSC + [H] | 3.887 |
| nitro | CSCNC[N+](=O)[O-] | CS[CH]NC[N+](=O)[O-] + [H] | 3.962 |
| methylsulfonyl | CSCNCS(C)(=O)=O | CS[CH]NCS(C)(=O)=O + [H] | 3.874 |
| vinyl | C=CCNCSC | C=CCN[CH]SC + [H] | 3.894 |
| hydroxymethyl | CSCNCCO | CS[CH]NCCO + [H] | 3.889 |
| carboxy | CSCNCC(=O)O | CS[CH]NCC(=O)O + [H] | 3.989 |
| bromo | CSCNCBr | CS[CH]NCBr + [H] | 3.940 |
| benzyl | CSCNCCc1ccccc1 | CS[CH]NCCc1ccccc1 + [H] | 3.893 |
| fluoro | CSCNCF | CS[CH]NCF + [H] | 3.958 |
| tert-butyl | CSCNCC(C)(C)C | CS[CH]NCC(C)(C)C + [H] | 3.868 |
| isopropyl | CSCNCC(C)C | CS[CH]NCC(C)C + [H] | 3.884 |
| methyl | CCNCSC | CCN[CH]SC + [H] | 3.874 |
| ethynyl | C#CCNCSC | C#CCN[CH]SC + [H] | 3.928 |
| H | CNCSC | CN[CH]SC + [H] | 3.871 |
| cyano | CSCNCC#N | CS[CH]NCC#N + [H] | 3.974 |
| methoxycarbonyl | COC(=O)CNCSC | COC(=O)CN[CH]SC + [H] | 3.961 |
| formyl | CSCNCC=O | CS[CH]NCC=O + [H] | 3.933 |
| mercapto | CSCNCS | CS[CH]NCS + [H] | 3.961 |
| carbamoyl | CSCNCC(N)=O | CS[CH]NCC(N)=O + [H] | 3.906 |
| amino | CSCNCN | CS[CH]NCN + [H] | 3.869 |
| cyclopropyl | CSCNCC1CC1 | CS[CH]NCC1CC1 + [H] | 3.848 |
| hydroxy | CSCNCO | CS[CH]NCO + [H] | 3.883 |
| phenyl | CSCNCc1ccccc1 | CS[CH]NCc1ccccc1 + [H] | 3.875 |
| acetyl | CSCNCC(C)=O | CS[CH]NCC(C)=O + [H] | 3.925 |
| aminomethyl | CSCNCCN | CS[CH]NCCN + [H] | 3.864 |
| acetoxy | CSCNCOC(C)=O | CS[CH]NCOC(C)=O + [H] | 3.898 |
| ethyl | CCCNCSC | CCCN[CH]SC + [H] | 3.919 |
| trifluoromethyl | CSCNCC(F)(F)F | CS[CH]NCC(F)(F)F + [H] | 3.917 |